Computed bond dissociation enthalpy by substituent (isolated molecules, 298.15 K, machine-learned potential, ±2 kJ/mol)

substituent,molecule,product,bond dissociation enthalpy (kJ/mol)
cyclopropyl,CC(CC1CC1)c1ccccc1,C[CH]c1ccccc1 + [CH2]C1CC1,310
fluoro,CC(CF)c1ccccc1,C[CH]c1ccccc1 + [CH2]F,330
aminomethyl,CC(CCN)c1ccccc1,C[CH]c1ccccc1 + [CH2]CN,322
isopropyl,CC(C)CC(C)c1ccccc1,[CH2]C(C)C + C[CH]c1ccccc1,320
methyl,CCC(C)c1ccccc1,[CH2]C + C[CH]c1ccccc1,318
cyano,CC(CC#N)c1ccccc1,C[CH]c1ccccc1 + [CH2]C#N,295
amino,CC(CN)c1ccccc1,C[CH]c1ccccc1 + [CH2]N,293
acetoxy,CC(=O)OCC(C)c1ccccc1,[CH2]OC(C)=O + C[CH]c1ccccc1,321
formyl,CC(CC=O)c1ccccc1,C[CH]c1ccccc1 + [CH2]C=O,291
carbamoyl,CC(CC(N)=O)c1ccccc1,C[CH]c1ccccc1 + [CH2]C(N)=O,310
vinyl,C=CCC(C)c1ccccc1,[CH2]C=C + C[CH]c1ccccc1,260
acetamido,CC(=O)NCC(C)c1ccccc1,[CH2]NC(C)=O + C[CH]c1ccccc1,301

substituent,molecule,product,bond dissociation enthalpy (kJ/mol)
phenyl,O=C(C[SiH3])Cc1ccccc1,O=[C]C[SiH3] + [CH2]c1ccccc1,301
4-methoxyphenyl,COc1ccc(CC(=O)C[SiH3])cc1,[CH2]c1ccc(OC)cc1 + O=[C]C[SiH3],301
hydroxymethyl,O=C(C[SiH3])CCO,O=[C]C[SiH3] + [CH2]CO,361
H,CC(=O)C[SiH3],[CH3] + O=[C]C[SiH3],352
4-methylphenyl,Cc1ccc(CC(=O)C[SiH3])cc1,[CH2]c1ccc(C)cc1 + O=[C]C[SiH3],301
methoxymethyl,COCCC(=O)C[SiH3],[CH2]COC + O=[C]C[SiH3],356

substituent,molecule,product,bond dissociation enthalpy (kJ/mol)
formyl,CCC1CCN(C=O)C1,CCC1[CH]CN(C=O)C1 + [H],417
aminomethyl,CCC1CCN(CN)C1,CCC1[CH]CN(CN)C1 + [H],408
mercapto,CCC1CCN(S)C1,CCC1[CH]CN(S)C1 + [H],409
ethynyl,C#CN1CCC(CC)C1,C#CN1C[CH]C(CC)C1 + [H],411
nitro,CCC1CCN([N+](=O)[O-])C1,CCC1[CH]CN([N+](=O)[O-])C1 + [H],413
benzyl,CCC1CCN(Cc2ccccc2)C1,CCC1[CH]CN(Cc2ccccc2)C1 + [H],409
hydroxymethyl,CCC1CCN(CO)C1,CCC1[CH]CN(CO)C1 + [H],409
H,CCC1CCNC1,CCC1[CH]CNC1 + [H],408
methyl,CCC1CCN(C)C1,CCC1[CH]CN(C)C1 + [H],409
trifluoromethyl,CCC1CCN(C(F)(F)F)C1,CCC1[CH]CN(C(F)(F)F)C1 + [H],410
acetyl,CCC1CCN(C(C)=O)C1,CCC1[CH]CN(C(C)=O)C1 + [H],415
isopropyl,CCC1CCN(C(C)C)C1,CCC1[CH]CN(C(C)C)C1 + [H],408